Reaction thermochemistry (calculated, gas phase, 298.15 K, ±2 to 5 kJ/mol)

| reaction | type | reaction enthalpy (kJ/mol) | ΔG (kJ/mol) | log10 K |
| --- | --- | --- | --- | --- |
| CCc1cnn(CO)c1 + ClCl → OCn1cc(CCCl)cn1 + Cl | chlorination of a saturated carbon | -121.0 | -117.9 | 20.6 |
| CCc1cnn(CO)c1 + O[N+](=O)[O-] → CCc1cnn(CO)c1[N+](=O)[O-] + O | nitration of the aromatic ring with nitric acid | -113.7 | -102.5 | 18.0 |
| CCc1cnnc([N+](=O)[O-])c1C(OC(F)(F)F)Sc1scnc1Cl + ClCl → CCc1cnnc([N+](=O)[O-])c1C(Cl)(OC(F)(F)F)Sc1scnc1Cl + Cl | chlorination of a saturated carbon | -64.3 | -55.2 | 9.7 |
| CCc1cnnc([N+](=O)[O-])c1C(OC(F)(F)F)Sc1scnc1Cl + 3 [H][H] → CCc1cnnc(N)c1C(OC(F)(F)F)Sc1scnc1Cl + 2 O | reduction of the nitro group with hydrogen | -518.0 | -504.6 | 88.4 |
| CCc1cnncc1C + ClCl → CCc1c(C)cnnc1Cl + Cl | chlorination of the aromatic ring | -125.0 | -121.4 | 21.3 |
| CCc1cnncc1C + O[N+](=O)[O-] → CCc1c(C)cnnc1[N+](=O)[O-] + O | nitration of the aromatic ring with nitric acid | -107.0 | -100.5 | 17.6 |
| CCc1cnnnc1N(C(=O)c1ccccc1)C(F)(F)F + O[N+](=O)[O-] → CCc1cnnnc1N(C(=O)c1ccccc1[N+](=O)[O-])C(F)(F)F + O | nitration of the aromatic ring with nitric acid | -116.9 | -108.3 | 19.0 |
| CCc1cnnnc1N(C(=O)c1ccccc1)C(F)(F)F + O[N+](=O)[O-] → CCc1cnnnc1N(C(=O)c1ccc([N+](=O)[O-])cc1)C(F)(F)F + O | nitration of the aromatic ring with nitric acid | -118.6 | -110.6 | 19.4 |
| CCc1cnns1 + O[N+](=O)[O-] → CCc1snnc1[N+](=O)[O-] + O | nitration of the aromatic ring with nitric acid | -98.2 | -90.9 | 15.9 |
| CCc1cnns1 + ClCl → ClCCc1cnns1 + Cl | chlorination of a saturated carbon | -114.2 | -113.0 | 19.8 |
| CCc1cnon1 + ClCl → CCc1nonc1Cl + Cl | chlorination of the aromatic ring | -107.0 | -104.4 | 18.3 |
| CCc1cnon1 + ClCl → CC(Cl)c1cnon1 + Cl | chlorination of a saturated carbon | -117.2 | -114.0 | 20.0 |